Bond dissociation enthalpies (calculated, gas phase, 298.15 K, some bonds left out, machine-learned potential, ±0.5 kcal/mol)

Cc1cccc(S(N)(=O)=O)c1

bond	radicals formed	bond dissociation enthalpy (kcal/mol)
C-C	[CH3] (methyl radical) + NS(=O)(=O)c1c[c]ccc1	104.0
C-S	Cc1c[c]ccc1 + N[S](=O)=O	84.7
N-S	Cc1cccc([S](=O)=O)c1 + [NH2] (amino radical)	76.1
C-H	[CH2]c1cccc(S(N)(=O)=O)c1 + [H] (hydrogen atom)	90.0
C-H	Cc1[c]ccc(S(N)(=O)=O)c1 + [H] (hydrogen atom)	112.9
C-H	Cc1c[c]cc(S(N)(=O)=O)c1 + [H] (hydrogen atom)	113.0
C-H	Cc1cc[c]c(S(N)(=O)=O)c1 + [H] (hydrogen atom)	114.6
N-H	Cc1cccc(S([NH])(=O)=O)c1 + [H] (hydrogen atom)	105.7
C-H	Cc1[c]c(S(N)(=O)=O)ccc1 + [H] (hydrogen atom)	114.1

CP(C)CC(=N)C(C)(C)C

bond	radicals formed	bond dissociation enthalpy (kcal/mol)
C-P	[CH3] (methyl radical) + C[P]CC(=N)C(C)(C)C	73.9
C-P	C[P]C + [CH2]C(=N)C(C)(C)C	64.8
C-C	[CH2]P(C)C + CC(C)(C)[C]=N	82.0
C-C	CP(C)C[C]=N + C[C](C)C (tert-butyl radical)	83.3
C-C	C[C](C)C(=N)CP(C)C + [CH3] (methyl radical)	76.2
C-H	[CH2]P(C)CC(=N)C(C)(C)C + [H] (hydrogen atom)	97.8
C-H	CP(C)[CH]C(=N)C(C)(C)C + [H] (hydrogen atom)	88.8
N-H	CP(C)CC(=[N])C(C)(C)C + [H] (hydrogen atom)	89.5
C-H	[CH2]C(C)(C)C(=N)CP(C)C + [H] (hydrogen atom)	101.7

C=CC(OC=N)S(C)(=O)=O

bond	radicals formed	bond dissociation enthalpy (kcal/mol)
C-C	[CH]=C (vinyl radical) + CS(=O)(=O)[CH]OC=N	100.2
C-O	C=C[CH]S(C)(=O)=O + N=C[O]	65.6
C-S	C=C[CH]OC=N + C[S](=O)=O	52.6
C-S	C=CC(OC=N)[S](=O)=O + [CH3] (methyl radical)	70.1
C-H	[CH]=CC(OC=N)S(C)(=O)=O + [H] (hydrogen atom)	112.4
C-H	C=[C]C(OC=N)S(C)(=O)=O + [H] (hydrogen atom)	111.4
C-H	C=C[C](OC=N)S(C)(=O)=O + [H] (hydrogen atom)	86.7
C-H	C=CC(O[C]=N)S(C)(=O)=O + [H] (hydrogen atom)	102.3
N-H	C=CC(OC=[N])S(C)(=O)=O + [H] (hydrogen atom)	100.7
C-H	[CH2]S(=O)(=O)C(C=C)OC=N + [H] (hydrogen atom)	104.9